Calculated isomers (isolated molecules, 298.15 K):

C4H8O3SSi (±0.4 kcal/mol)

isomer	enthalpy above the lowest of these (kcal/mol)
CS(=O)(=O)C(=C=O)C[SiH3]	45.7
O=C(O)CC(=S)OC[SiH3]	19.5
O=C(O)CSC(=O)C[SiH3]	0.0

C11H22N4O4 (±0.3 kcal/mol)

isomer	enthalpy above the lowest of these (kcal/mol)
O/N=C/[C@H]1CCN[C@@H](C[C@@H]2CCCON[C@@H]2NO)O1	4.3
O/N=C/[C@H]1CCN[C@H](C[C@@H]2CCCON[C@H]2NO)O1	3.6
O/N=C/[C@H]1CCN[C@@H](C[C@H]2CCCON[C@H]2NO)O1	1.4
O/N=C/[C@H]1CCN[C@@H](C[C@H]2CCCON[C@@H]2NO)O1	0.0

C9H18N2O2 (±0.2 kcal/mol)

isomer	enthalpy above the lowest of these (kcal/mol)
C[C@H]1CCC[C@](C=O)(CO)[C@H]1NN	2.6
C[C@H]1CCC[C@@](C=O)(CO)[C@H]1NN	2.4
C[C@H]1CCC[C@@](C=O)(CO)[C@@H]1NN	1.8
C[C@H]1CCC[C@](C=O)(CO)[C@@H]1NN	0.0

C5H8ClN (±0.17 kcal/mol)

isomer	enthalpy above the lowest of these (kcal/mol)
C=CC/N=C\CCl	4.0
C=CC/N=C/CCl	0.0

C8H16O2 (±0.2 kcal/mol)

isomer	enthalpy above the lowest of these (kcal/mol)
C[C@H]1CC[C@H]1OCCCO	0.9
C[C@H]1CC[C@@H]1OCCCO	0.0

C13H13Cl (±0.6 kcal/mol)

isomer	enthalpy above the lowest of these (kcal/mol)
C=C(C)CC=C=Cc1ccc(Cl)cc1	56.7
C=C(C)C1=C[C@H](c2ccc(Cl)cc2)C1	49.8
C=CC/C=C/C=C/c1ccc(Cl)cc1	45.1
ClC/C=C/C=C/C=C/c1ccccc1	39.5
CC(C)c1ccc2cccc(Cl)c2c1	0.0